Bond dissociation enthalpy by substituent, computed (isolated molecules, 298.15 K, ±2 kJ/mol):

substituent: molecule | product | bond dissociation enthalpy (kJ/mol)
nitro: CCCNC(=O)OC[N+](=O)[O-] | CCCNC([O])=O + [CH2][N+](=O)[O-] | 372
aminomethyl: CCCNC(=O)OCCN | CCCNC([O])=O + [CH2]CN | 376
methoxy: CCCNC(=O)OCOC | CCCNC([O])=O + [CH2]OC | 377
tert-butyl: CCCNC(=O)OCC(C)(C)C | CCCNC([O])=O + [CH2]C(C)(C)C | 378
acetoxy: CCCNC(=O)OCOC(C)=O | CCCNC([O])=O + [CH2]OC(C)=O | 379

mercapto: Sc1ccncc1 | Sc1c[c]ncc1 + [H] | 449
acetamido: CC(=O)Nc1ccncc1 | CC(=O)Nc1c[c]ncc1 + [H] | 450
formyl: O=Cc1ccncc1 | O=Cc1c[c]ncc1 + [H] | 450
carboxy: O=C(O)c1ccncc1 | O=C(O)c1c[c]ncc1 + [H] | 451
cyano: N#Cc1ccncc1 | N#Cc1c[c]ncc1 + [H] | 452